# Bond dissociation enthalpy by substituent, calculated (isolated molecules, 298.15 K, from a machine-learned potential, ±0.02 eV)

substituent: molecule, product, bond dissociation enthalpy (eV)
dimethylamino: CN(C)N1CCN(c2ccccc2)CC1, CN(C)N1[CH]CN(c2ccccc2)CC1 + [H], 4.047
cyclopropyl: c1ccc(N2CCN(C3CC3)CC2)cc1, [CH]1CN(c2ccccc2)CCN1C1CC1 + [H], 4.061
acetyl: CC(=O)N1CCN(c2ccccc2)CC1, CC(=O)N1[CH]CN(c2ccccc2)CC1 + [H], 4.089
methoxycarbonyl: COC(=O)N1CCN(c2ccccc2)CC1, COC(=O)N1[CH]CN(c2ccccc2)CC1 + [H], 4.108
mercapto: SN1CCN(c2ccccc2)CC1, SN1[CH]CN(c2ccccc2)CC1 + [H], 4.116
methylsulfonyl: CS(=O)(=O)N1CCN(c2ccccc2)CC1, CS(=O)(=O)N1[CH]CN(c2ccccc2)CC1 + [H], 4.145
acetoxy: CC(=O)ON1CCN(c2ccccc2)CC1, CC(=O)ON1[CH]CN(c2ccccc2)CC1 + [H], 4.187
fluoro: FN1CCN(c2ccccc2)CC1, FN1[CH]CN(c2ccccc2)CC1 + [H], 4.229

fluoro: CSc1cccc(NCF)c1, CSc1c[c]cc(NCF)c1 + [H], 4.842
benzyl: CSc1cccc(NCCc2ccccc2)c1, CSc1c[c]cc(NCCc2ccccc2)c1 + [H], 4.863
ethyl: CCCNc1cccc(SC)c1, CCCNc1c[c]cc(SC)c1 + [H], 4.863
methyl: CCNc1cccc(SC)c1, CCNc1c[c]cc(SC)c1 + [H], 4.863
acetyl: CSc1cccc(NCC(C)=O)c1, CSc1c[c]cc(NCC(C)=O)c1 + [H], 4.866
methoxycarbonyl: COC(=O)CNc1cccc(SC)c1, COC(=O)CNc1c[c]cc(SC)c1 + [H], 4.871
hydroxy: CSc1cccc(NCO)c1, CSc1c[c]cc(NCO)c1 + [H], 4.876
methylsulfonyl: CSc1cccc(NCS(C)(=O)=O)c1, CSc1c[c]cc(NCS(C)(=O)=O)c1 + [H], 4.882

dimethylamino: CN(C)c1ccccc1C1CC1, CN(C)c1c[c]ccc1C1CC1 + [H], 4.876
amino: Nc1ccccc1C1CC1, Nc1c[c]ccc1C1CC1 + [H], 4.880
benzyl: c1ccc(Cc2ccccc2C2CC2)cc1, [c]1ccc(C2CC2)c(Cc2ccccc2)c1 + [H], 4.888
aminomethyl: NCc1ccccc1C1CC1, NCc1c[c]ccc1C1CC1 + [H], 4.888
formyl: O=Cc1ccccc1C1CC1, O=Cc1c[c]ccc1C1CC1 + [H], 4.899
bromo: Brc1ccccc1C1CC1, Brc1c[c]ccc1C1CC1 + [H], 4.901
chloro: Clc1ccccc1C1CC1, Clc1c[c]ccc1C1CC1 + [H], 4.904
methoxycarbonyl: COC(=O)c1ccccc1C1CC1, COC(=O)c1c[c]ccc1C1CC1 + [H], 4.906